Bond lengths and angles, computed (gas phase, atoms numbered as in the SMILES, hydrogens last):

N[C@H]1C[C@@H](C(=O)NC2CCCCC2)CC[C@H]1CCO:

bond: length (Å)
N1-C2: 1.467
C2-C3: 1.523
C3-C4: 1.534
C4-C5: 1.528
C5=O6: 1.224
C5-N7: 1.355
N7-C8: 1.456
C8-C9: 1.531
C9-C10: 1.525
C10-C11: 1.526
C11-C12: 1.526
C12-C13: 1.528
C4-C14: 1.542
C14-C15: 1.524
C15-C16: 1.544
C16-C17: 1.530
C17-C18: 1.515
C18-O19: 1.426
C16-C2: 1.549
C13-C8: 1.526

angle: value (degrees)
N1-C2-C3: 108.4
N1-C2-C16: 111.8
C3-C2-C16: 108.8
C2-C3-C4: 111.0
C3-C4-C5: 110.6
C3-C4-C14: 111.4
C5-C4-C14: 113.1
C4-C5-O6: 122.8
C4-C5-N7: 115.5
O6-C5-N7: 121.7
C5-N7-C8: 121.7
N7-C8-C9: 111.3
N7-C8-C13: 109.3
C9-C8-C13: 110.7

COc1cc(F)c2c(c1NC(=O)N[C@H]1CCCN1)OC[C@@H]2C:

bond: length (Å)
C1-O2: 1.432
O2-C3: 1.376
C3:C4: 1.393
C4:C5: 1.384
C5-F6: 1.344
C5:C7: 1.378
C7:C8: 1.385
C8:C9: 1.392
C9-N10: 1.411
N10-C11: 1.404
C11=O12: 1.221
C11-N13: 1.353
N13-C14: 1.469
C14-C15: 1.526
C15-C16: 1.546
C16-C17: 1.536
C17-N18: 1.461
C8-O19: 1.359
O19-C20: 1.447
C20-C21: 1.540
C21-C22: 1.521
C9:C3: 1.402
N18-C14: 1.443
C21-C7: 1.506

angle: value (degrees)
C1-O2-C3: 113.4
O2-C3-C4: 117.3
O2-C3-C9: 120.8
C4-C3-C9: 121.9
C3-C4-C5: 119.3
C4-C5-F6: 119.1
C4-C5-C7: 121.2
F6-C5-C7: 119.7
C5-C7-C8: 117.7
C5-C7-C21: 133.5
C8-C7-C21: 108.6
C7-C8-C9: 124.4
C7-C8-O19: 113.2
C9-C8-O19: 122.4

C/N=C(/COC)COC(F)(F)F:

bond: length (Å)
C1-N2: 1.452
N2=C3: 1.270
C3-C4: 1.509
C4-O5: 1.410
O5-C6: 1.416
C3-C7: 1.513
C7-O8: 1.441
O8-C9: 1.338
C9-F10: 1.336
C9-F11: 1.340
C9-F12: 1.320

angle: value (degrees)
C1-N2-C3: 120.2
N2-C3-C4: 118.8
N2-C3-C7: 125.6
C4-C3-C7: 115.6
C3-C4-O5: 112.2
C4-O5-C6: 112.0
C3-C7-O8: 107.0
C7-O8-C9: 114.7
O8-C9-F10: 112.7
O8-C9-F11: 112.4
O8-C9-F12: 108.3
F10-C9-F11: 106.5
F10-C9-F12: 108.5
F11-C9-F12: 108.2

COC(=N)C[Si](C)(C)C:

bond: length (Å)
C1-O2: 1.426
O2-C3: 1.348
C3=N4: 1.272
C3-C5: 1.493
C5-Si6: 1.893
Si6-C7: 1.867
Si6-C8: 1.866
Si6-C9: 1.863

angle: value (degrees)
C1-O2-C3: 115.3
O2-C3-N4: 120.4
O2-C3-C5: 110.9
N4-C3-C5: 128.6
C3-C5-Si6: 112.1
C5-Si6-C7: 107.7
C5-Si6-C8: 108.4
C5-Si6-C9: 109.6
C7-Si6-C8: 110.3
C7-Si6-C9: 110.5
C8-Si6-C9: 110.3